## Bond strengths of N#CCC[SiH3], computed (isolated molecules, 298.15 K, ±1.7 kJ/mol)

| bond | radicals formed | bond dissociation enthalpy (kJ/mol) |
| --- | --- | --- |
| C-C | [CH2]C#N + [CH2][SiH3] | 333.1 |
| C-Si | [CH2]CC#N + [SiH3] | 360.4 |
| C-H | N#C[CH]C[SiH3] + [H] | 377.7 |
| Si-H | N#CCC[SiH2] + [H] | 388.0 |
| C-H | N#CC[CH][SiH3] + [H] | 414.4 |
| C-C | [C]#N + [CH2]C[SiH3] | 493.5 |